Car of single atoms of F and Li, Li13F13, calculated

Start (Å):
F -6.05 -0.06 0.05
Li -4.18 -0.06 0.05
F -2.46 0.06 -0.07
Li -0.56 0.09 -0.01
F 1.02 0.08 0.04
Li 2.91 0.01 -0.12
F 4.54 -0.03 -0.04
Li 5.95 0.36 0.07
F 6.02 2.06 -0.01
Li 4.60 2.41 -0.03
F 2.91 2.69 0.03
Li 2.09 4.15 0.06
F 0.78 4.82 0.05
Li -1.13 4.82 0.03
F -2.56 4.40 0.07
Li -3.38 2.89 -0.07
F -4.83 2.48 0.18
Li -5.96 1.79 -0.09
F -1.95 -1.84 -0.14
Li -5.33 -1.82 0.11
F -4.49 -3.37 0.06
Li -2.75 -3.20 0.01
F 5.32 -1.89 0.04
Li 1.82 -1.78 0.08
F 2.63 -3.32 0.06
Li 4.44 -3.29 -0.02

Relaxed: Li13F13
Energy released: 1093 kJ/mol, ±2%

Relaxed positions (Å):
F (-6.38, -0.94, 0.81); Li (-4.40, -0.48, 1.10); F (-2.63, -0.04, 1.19); Li (-1.04, 0.56, 0.20); F (0.64, 1.10, -0.40); Li (2.57, 0.93, -0.46); F (3.99, 0.36, 0.55); Li (5.95, -0.17, 0.48); F (6.45, 1.49, 0.38); Li (4.81, 1.94, 0.15); F (3.39, 2.60, -0.76); Li (2.35, 3.87, -1.24); F (0.70, 4.11, -1.20); Li (-0.19, 2.77, -0.61); F (-1.77, 2.24, 0.05); Li (-3.18, 1.72, 0.91); F (-4.93, 1.33, 1.02); Li (-6.53, 0.78, 0.83); F (-0.91, -1.13, -0.57); Li (-5.70, -2.42, 0.26); F (-4.02, -2.18, 0.38); Li (-2.31, -1.64, 0.31); F (5.55, -1.73, -0.18); Li (0.70, -0.63, -1.12); F (2.41, -0.79, -1.27); Li (3.93, -1.22, -0.42)


Fish of single atoms of Zn, Zn15

Start (Å):
Zn (5.99, -0.06, -0.05); Zn (4.25, 0.91, 0.02); Zn (2.33, 1.96, 0.05); Zn (0.34, 2.86, -0.10); Zn (-1.30, 1.91, -0.02); Zn (-2.85, 0.49, 0.02); Zn (-4.49, -0.82, -0.02); Zn (-6.09, -2.04, 0.01); Zn (-6.03, -0.05, 0.05); Zn (-6.04, 2.13, 0.03); Zn (-4.53, 0.99, 0.09); Zn (-1.29, -1.88, -0.00); Zn (0.33, -2.79, -0.05); Zn (2.15, -1.93, 0.09); Zn (4.11, -0.95, 0.02)

Relaxed: Zn15
Energy released: 30.1 eV, ±2%

Heated to 2200 K, 1.5 ps at each temperature: Zn2 and 13 Zn


Heart of single atoms of Ca and F, Ca12F8

Start (Å):
F -0.05 2.41 0.10
F 0.95 4.18 -0.13
F 2.85 5.46 -0.08
Ca 4.96 5.32 0.04
Ca 6.84 3.76 0.05
F 7.29 1.72 -0.04
Ca 6.65 -0.35 -0.02
Ca 5.32 -2.13 -0.08
Ca 3.57 -3.66 0.03
F 1.99 -5.13 -0.06
F 0.51 -6.88 0.04
Ca -1.97 -5.08 -0.07
F -3.64 -3.65 -0.10
Ca -5.19 -2.21 0.04
Ca -6.65 -0.38 -0.05
Ca -7.32 1.66 -0.10
Ca -6.72 3.83 0.11
F -5.10 5.27 0.02
Ca -2.92 5.37 -0.07
Ca -1.18 4.32 0.01

Relaxed: Ca7F4, Ca3F3 and Ca2F
Energy released: 37.3 eV, ±2%

Relaxed positions (Å):
F (2.02, 2.63, 0.00); F (1.65, 6.02, -0.08); F (3.33, 9.18, -0.26); Ca (3.44, 7.21, -0.17); Ca (6.24, 4.67, -0.02); F (6.75, 2.61, -0.01); Ca (6.22, 0.54, 0.01); Ca (2.43, 0.55, -0.02); Ca (-0.60, -1.66, 0.01); F (0.15, -3.63, 0.23); F (1.02, -7.25, 0.21); Ca (-0.27, -5.75, 0.12); F (-2.44, -5.86, -0.04); Ca (-4.01, -4.48, -0.27); Ca (-7.64, -2.19, -0.16); Ca (-4.25, -0.88, 0.00); Ca (-6.67, 2.05, -0.01); F (-4.91, 3.23, 0.05); Ca (-2.85, 2.64, 0.06); Ca (0.58, 4.19, -0.02)

Heated to 2200 K, 1.5 ps at each temperature: Ca10F7, CaF and Ca


Ladder of single atoms of C and N, C7N10

Start (Å):
N (-0.03, 0.04, -0.03); N (0.13, 1.41, 0.09); C (-0.00, 2.75, 0.03); C (0.01, 4.11, -0.06); N (-0.05, 5.48, 0.07); N (-0.05, 6.82, 0.10); C (-0.07, 8.35, 0.02); C (2.94, 0.03, 0.01); C (2.79, 1.38, -0.04); N (2.93, 2.89, 0.02); N (2.89, 4.12, 0.02); N (2.91, 5.60, 0.01); C (2.85, 6.80, -0.06); N (3.02, 8.26, 0.05); C (1.41, 1.63, 0.06); N (1.51, 4.25, 0.02); N (1.38, 6.99, -0.03)

Relaxed: C6N8 and CN2
Energy released: 2741 kJ/mol, ±2%

Relaxed positions (Å):
N -1.53 -0.04 0.01
N -0.66 0.67 0.01
C 0.15 2.85 0.02
C 0.59 4.11 0.02
N -0.44 5.09 0.01
N -0.09 6.28 -0.02
C -0.35 7.66 -0.05
C 2.78 0.22 0.02
C 1.66 0.83 0.02
N 3.82 3.24 0.05
N 2.85 3.81 0.04
N 4.37 6.42 0.10
C 4.17 7.63 0.06
N 3.98 8.84 0.01
C 0.45 1.49 0.02
N 1.90 4.62 0.02
N 0.91 7.20 -0.06

Heated to 2200 K, 1.5 ps at each temperature: C5N, CN2, 3 N2 (nitrogen) and CN


Stick-man of single atoms of Al, Cl and H, Al6H6Cl6

Start (Å):
H (0.77, 1.35, 0.02); Al (-0.77, 1.29, -0.02); Cl (-1.51, 0.03, -0.07); H (-0.76, -1.35, -0.08); Al (0.82, -1.37, 0.14); Cl (-0.02, -3.09, -0.01); H (0.01, -4.66, -0.07); Al (0.05, -6.36, -0.05); Cl (-3.60, -1.47, -0.01); H (-2.16, -2.15, 0.11); Al (2.21, -2.08, 0.02); Cl (3.61, -1.35, -0.00); H (-2.61, -10.51, -0.07); Al (-1.83, -9.29, -0.04); Cl (-1.29, -8.12, -0.04); H (1.14, -8.08, -0.06); Al (1.83, -9.28, -0.13); Cl (2.47, -10.36, -0.13)

Relaxed: Al3H5Cl4, Al2Cl and AlHCl
Energy released: 2107 kcal/mol, ±2%

Relaxed positions (Å):
H (0.75, -0.51, -1.96); Al (0.39, -1.14, -0.58); Cl (-1.06, -0.14, 0.62); H (-0.52, -2.57, -0.83); Al (-0.35, -4.13, -0.37); Cl (0.28, -4.29, -2.91); H (-2.15, -6.45, -3.19); Al (-1.00, -5.97, -2.25); Cl (-1.79, -3.36, 1.63); H (-1.70, -2.08, 1.34); Al (1.73, -4.95, 1.27); Cl (2.00, -1.94, 0.60); H (1.17, -8.17, 3.15); Al (0.48, -7.10, 2.24); Cl (-1.43, -6.41, 2.87); H (-1.74, -4.83, -1.06); Al (0.58, -6.71, -0.38); Cl (2.73, -6.06, -0.68)

Heated to 2200 K, 1.5 ps at each temperature: AlH2Cl, Al2HCl, 2 AlHCl, AlCl and HCl


Stick-man of single atoms of H and Li, H9Li9

Start (Å):
H (0.79, 1.31, 0.04); H (-0.86, 1.30, 0.09); H (-1.55, -0.04, -0.01); Li (-0.72, -1.25, -0.05); Li (0.80, -1.29, -0.01); Li (0.03, -3.08, 0.04); H (-0.01, -4.47, 0.16); Li (-0.02, -5.83, -0.02); Li (-3.40, -0.23, 0.01); Li (-2.36, -1.23, -0.06); H (2.33, -1.40, -0.02); H (3.51, -0.58, -0.09); Li (-2.51, -9.94, 0.03); H (-1.81, -8.86, 0.10); H (-1.01, -7.64, -0.03); H (1.15, -7.60, 0.04); Li (1.73, -8.90, -0.09); Li (2.39, -9.87, -0.01)

Relaxed: H2Li5, HLi4 and 3 H2
Energy released: 533 kcal/mol, ±2%

Heated to 2200 K, 1.5 ps at each temperature: H3Li8, 3 H2 (hydrogen) and Li